**Enthalpies of isomers (computed, isolated molecules, 298.15 K, machine-learned potential, ±0.2 kcal/mol)**

C12H12F2N2O3

isomer	ΔH relative to the lowest isomer listed (kcal/mol)
CC(=O)N(c1cccc(/C=N/O)c1C=O)C(C)(F)F	0.0
CC(=O)N(c1cccc(/C=N\O)c1C=O)C(C)(F)F	2.1

C6H12O2S

isomer	ΔH relative to the lowest isomer listed (kcal/mol)
C/C(=C/[S@@](C)=O)CCO	0.0
C/C(=C\[S@@](C)=O)CCO	2.9